Conformers, calculated (isolated molecules, atoms numbered as in the SMILES, hydrogens last, ±0.004 eV)

O=C(O)/C=C/C=N\Oc1ccccc1

conformer: shape | energy above the lowest (eV)
1: O1-C2-O3-H15 0°; O1-C2-C4-C5 0°; C4-C5-C6-N7 -180°; C6-N7-O8-C9 180°; N7-O8-C9-C10 180° | 0.000
2: O1-C2-O3-H15 0°; O1-C2-C4-C5 180°; C4-C5-C6-N7 -179°; C6-N7-O8-C9 -180°; N7-O8-C9-C10 180° | 0.008
3: O1-C2-O3-H15 0°; O1-C2-C4-C5 0°; C4-C5-C6-N7 -2°; C6-N7-O8-C9 177°; N7-O8-C9-C10 -16° | 0.090
4: O1-C2-O3-H15 0°; O1-C2-C4-C5 179°; C4-C5-C6-N7 -1°; C6-N7-O8-C9 178°; N7-O8-C9-C10 -7° | 0.113

O=C(O)/C=C\C=N/Oc1ccccc1

1: O1-C2-O3-H15 0°; O1-C2-C4-C5 0°; C4-C5-C6-N7 -179°; C6-N7-O8-C9 -178°; N7-O8-C9-C10 5° | 0.000
2: O1-C2-O3-H15 0°; O1-C2-C4-C5 2°; C4-C5-C6-N7 -179°; C6-N7-O8-C9 -175°; N7-O8-C9-C10 14° | 0.003
3: O1-C2-O3-H15 0°; O1-C2-C4-C5 180°; C4-C5-C6-N7 179°; C6-N7-O8-C9 178°; N7-O8-C9-C10 174° | 0.060
4: O1-C2-O3-H15 -180°; O1-C2-C4-C5 1°; C4-C5-C6-N7 178°; C6-N7-O8-C9 -176°; N7-O8-C9-C10 -174° | 0.243
5: O1-C2-O3-H15 1°; O1-C2-C4-C5 -13°; C4-C5-C6-N7 -80°; C6-N7-O8-C9 172°; N7-O8-C9-C10 169° | 0.259

NCCNCN

1: H7-N1-C2-C3 -73°; N1-C2-C3-N4 -62°; C2-C3-N4-C5 170°; C3-N4-C5-N6 71°; N4-C5-N6-H16 66° | 0.000
2: H7-N1-C2-C3 -172°; N1-C2-C3-N4 64°; C2-C3-N4-C5 -174°; C3-N4-C5-N6 178°; N4-C5-N6-H16 -51° | 0.006
3: H7-N1-C2-C3 -172°; N1-C2-C3-N4 64°; C2-C3-N4-C5 -174°; C3-N4-C5-N6 -177°; N4-C5-N6-H16 -68° | 0.011
4: H7-N1-C2-C3 -48°; N1-C2-C3-N4 62°; C2-C3-N4-C5 -174°; C3-N4-C5-N6 79°; N4-C5-N6-H16 49° | 0.015
5: H7-N1-C2-C3 54°; N1-C2-C3-N4 -63°; C2-C3-N4-C5 -85°; C3-N4-C5-N6 -180°; N4-C5-N6-H16 67° | 0.024

CC(=O)NC1[C@H]2CCCC[C@H]12

1: C1-C2-N4-C5 -9°; C2-N4-C5-C6 73° | 0.000
2: C1-C2-N4-C5 -179°; C2-N4-C5-C6 -85° | 0.002
3: C1-C2-N4-C5 7°; C2-N4-C5-C6 -147° | 0.012